Calculated conformers of C(=C/[C@@H]1C[C@H]2CCCC[C@H]2S1)/c1nnns1 (gas phase, atoms numbered as in the SMILES, hydrogens last, machine-learned potential, ±0.1 kcal/mol)

| conformer | shape | ΔE (kcal/mol) |
| --- | --- | --- |
| 1 | C1-C2-C3-C4 -150°; C2-C1-C12-N13 169°; C4 on C5 axial; S11 on C10 equatorial | 0.00 |
| 2 | C1-C2-C3-C4 -97°; C2-C1-C12-N13 17°; C4 on C5 axial; S11 on C10 equatorial | 0.51 |
| 3 | C1-C2-C3-C4 -156°; C2-C1-C12-N13 169° | 3.37 |
| 4 | C1-C2-C3-C4 -110°; C2-C1-C12-N13 24° | 3.38 |
| 5 | C1-C2-C3-C4 -94°; C2-C1-C12-N13 15° | 3.78 |